**Enthalpies of homolysis of FC(F)(F)c1ccc(Oc2ccccc2)o1 (calculated, gas phase, 298.15 K, ±3 kJ/mol)**

bond,radicals formed,enthalpy of homolysis (kJ/mol)
C-F,[F] (fluorine atom) + F[C](F)c1ccc(Oc2ccccc2)o1,496.7
C-C,F[C](F)F + [c]1ccc(Oc2ccccc2)o1,484.4
C-O,FC(F)(F)c1cc[c]o1 + [O]c1ccccc1 (phenoxy radical),369.3
C-O,[O]c1ccc(C(F)(F)F)o1 + [c]1ccccc1 (phenyl radical),263.4
C-H,FC(F)(F)c1[c]cc(Oc2ccccc2)o1 + [H] (hydrogen atom),506.5
C-H,FC(F)(F)c1c[c]c(Oc2ccccc2)o1 + [H] (hydrogen atom),510.2
C-H,FC(F)(F)c1ccc(Oc2[c]cccc2)o1 + [H] (hydrogen atom),477.4
C-H,FC(F)(F)c1ccc(Oc2c[c]ccc2)o1 + [H] (hydrogen atom),472.5
C-H,FC(F)(F)c1ccc(Oc2cc[c]cc2)o1 + [H] (hydrogen atom),475.9